Geometry and vibrations (calculated, gas phase, Å, at the energy minimum)

CC(=O)N[C@H]1CCN[C@H](C(=O)NCc2nnsn2)[C@H]1O, C10H16N6O3S:

Harmonic vibrations (cm^-1): 18, 23, 31, 44, 56, 67, 75, 91, 142, 167, 181, 218, 222, 228, 271, 294, 309, 339, 382, 393, 440, 460, 485, 522, 544, 563, 574, 597, 610, 627, 645, 652, 666, 684, 698, 744, 768, 841, 849, 874, 876, 879, 932, 963, 990, 995, 1017, 1024, 1055, 1059, 1060, 1099, 1115, 1130, 1147, 1160, 1179, 1199, 1237, 1253, 1266, 1276, 1290, 1296, 1312, 1323, 1337, 1358, 1378, 1384, 1390, 1404, 1416, 1420, 1461, 1465, 1479, 1484, 1495, 1498, 1509, 1512, 1535, 1564, 1726, 1750, 2993, 2996, 3016, 3038, 3054, 3055, 3082, 3097, 3131, 3132, 3136, 3161, 3504, 3578, 3590, 3682
Zero-point energy: 180.6 kcal/mol
Entropy at 298.15 K (vibrations below 60 cm^-1 counted as 60): 598.7 J/(mol K)
Rotational constants (GHz): 0.693, 0.147, 0.138

36
C10H16N6O3S
C -1.489 -4.630 1.152
C -1.746 -3.189 1.523
O -2.532 -2.875 2.400
N -1.037 -2.272 0.803
C -1.393 -0.861 0.832
C -1.081 -0.208 2.176
C 0.410 -0.183 2.438
N 1.088 0.558 1.368
C 0.892 -0.057 0.063
C 1.504 0.780 -1.043
O 1.598 0.351 -2.187
N 1.873 2.033 -0.697
C 2.204 2.980 -1.727
C 1.002 3.451 -2.496
N 1.181 4.254 -3.589
N 0.051 4.562 -4.140
S -1.172 3.847 -3.288
N -0.235 3.130 -2.180
C -0.612 -0.157 -0.270
O -0.804 -0.875 -1.469
H -2.287 -4.962 0.489
H -1.523 -5.236 2.051
H -0.535 -4.767 0.647
H -0.664 -2.586 -0.079
H -2.460 -0.756 0.620
H -1.601 -0.750 2.961
H -1.459 0.817 2.156
H 0.619 0.323 3.379
H 0.783 -1.211 2.515
H 2.081 0.579 1.566
H 1.320 -1.064 -0.017
H 1.549 2.345 0.206
H 2.705 3.839 -1.283
H 2.892 2.518 -2.432
H -1.002 0.864 -0.356
H -0.120 -0.590 -2.093

CCOc1cc(N(C(=O)c2ccnnn2)/C(CCCN)=N/O)c[nH]1, C14H19N7O3:

Harmonic vibrations (cm^-1): 19, 32, 45, 47, 60, 70, 72, 78, 84, 95, 99, 126, 144, 154, 173, 200, 239, 254, 258, 279, 302, 310, 331, 338, 356, 364, 371, 382, 405, 443, 458, 466, 479, 512, 567, 639, 642, 662, 680, 696, 723, 738, 744, 747, 788, 802, 812, 831, 842, 861, 882, 891, 927, 941, 960, 969, 991, 1010, 1013, 1018, 1032, 1053, 1085, 1094, 1102, 1110, 1126, 1145, 1149, 1162, 1169, 1192, 1220, 1223, 1274, 1298, 1308, 1310, 1315, 1324, 1347, 1375, 1389, 1397, 1404, 1419, 1430, 1431, 1435, 1439, 1486, 1494, 1494, 1506, 1510, 1524, 1534, 1577, 1597, 1614, 1640, 1657, 1696, 1733, 3005, 3023, 3028, 3053, 3066, 3080, 3100, 3111, 3135, 3135, 3140, 3200, 3229, 3260, 3277, 3488, 3572, 3692, 3844
Zero-point energy: 215.4 kcal/mol
Entropy at 298.15 K (vibrations below 60 cm^-1 counted as 60): 688.1 J/(mol K)
Rotational constants (GHz): 0.373, 0.144, 0.124

43
C14H19N7O3
C -1.652 -2.797 5.635
C -1.399 -1.931 4.429
O -0.917 -2.774 3.385
C -0.648 -2.120 2.239
C -0.753 -0.808 1.855
C -0.328 -0.782 0.490
N -0.241 0.381 -0.328
C -1.416 0.974 -0.726
O -2.515 0.590 -0.379
C -1.337 2.102 -1.721
C -2.304 3.089 -1.704
C -2.174 4.045 -2.689
N -1.211 3.992 -3.616
N -0.355 2.987 -3.605
N -0.397 2.055 -2.668
C 0.980 1.102 -0.321
C 2.246 0.407 -0.701
C 2.537 0.480 -2.207
C 1.710 -0.474 -3.053
N 2.021 -1.870 -2.720
N 0.863 2.329 0.026
O 2.081 3.010 -0.114
C 0.019 -2.045 0.103
N -0.182 -2.859 1.194
H -0.736 -3.292 5.949
H -2.016 -2.186 6.459
H -2.399 -3.556 5.410
H -0.650 -1.163 4.638
H -2.313 -1.437 4.092
H -1.116 0.021 2.435
H -3.090 3.093 -0.966
H -2.845 4.889 -2.771
H 2.183 -0.634 -0.390
H 3.055 0.884 -0.153
H 3.596 0.251 -2.356
H 2.379 1.498 -2.562
H 1.887 -0.239 -4.107
H 0.651 -0.308 -2.867
H 1.495 -2.489 -3.323
H 2.998 -2.056 -2.915
H 1.855 3.888 0.203
H 0.446 -2.401 -0.819
H -0.008 -3.845 1.238

CCOc1cc(N(C(=O)c2ccnnn2)/C(CCCN)=N\O)c[nH]1, C14H19N7O3:

Harmonic vibrations (cm^-1): 9, 17, 26, 35, 52, 56, 64, 70, 82, 96, 102, 139, 154, 168, 186, 199, 220, 234, 255, 279, 287, 302, 323, 331, 350, 370, 378, 407, 411, 439, 466, 471, 490, 532, 572, 616, 629, 665, 671, 680, 717, 721, 724, 736, 757, 761, 810, 820, 835, 840, 880, 883, 910, 934, 952, 966, 992, 1004, 1010, 1014, 1034, 1065, 1082, 1091, 1094, 1121, 1125, 1128, 1145, 1160, 1173, 1204, 1230, 1243, 1264, 1295, 1303, 1321, 1331, 1336, 1347, 1384, 1389, 1394, 1399, 1401, 1414, 1423, 1437, 1454, 1474, 1491, 1493, 1501, 1507, 1510, 1522, 1576, 1596, 1616, 1640, 1662, 1701, 1725, 3033, 3040, 3043, 3046, 3050, 3088, 3094, 3112, 3119, 3129, 3145, 3202, 3229, 3263, 3300, 3496, 3582, 3690, 3840
Zero-point energy: 215.0 kcal/mol
Entropy at 298.15 K (vibrations below 60 cm^-1 counted as 60): 690.4 J/(mol K)
Rotational constants (GHz): 0.371, 0.154, 0.132

43
C14H19N7O3
C 2.429 -3.319 3.115
C 2.842 -1.873 3.281
O 1.762 -1.057 3.737
C 0.864 -0.723 2.793
C 0.807 -0.890 1.431
C -0.414 -0.267 1.019
N -0.856 -0.214 -0.327
C -2.177 -0.419 -0.624
O -3.023 -0.696 0.205
C -2.615 -0.213 -2.046
C -3.645 -0.980 -2.561
C -4.004 -0.672 -3.853
N -3.416 0.317 -4.542
N -2.473 1.037 -3.973
N -2.061 0.782 -2.737
C 0.169 -0.075 -1.304
C 1.073 1.111 -1.191
C 0.338 2.448 -1.213
C 1.248 3.609 -0.822
N 1.723 3.613 0.560
N 0.412 -0.946 -2.206
O -0.473 -2.036 -2.149
C -1.046 0.241 2.120
N -0.245 -0.053 3.204
H 2.065 -3.717 4.060
H 3.286 -3.912 2.797
H 1.644 -3.421 2.369
H 3.605 -1.772 4.049
H 3.237 -1.457 2.352
H 1.515 -1.395 0.798
H -4.116 -1.754 -1.975
H -4.780 -1.203 -4.385
H 1.796 1.051 -2.003
H 1.621 1.017 -0.250
H -0.505 2.412 -0.518
H -0.082 2.615 -2.205
H 2.124 3.630 -1.474
H 0.715 4.545 -0.990
H 0.938 3.532 1.195
H 2.317 2.816 0.740
H -0.153 -2.585 -2.868
H -2.002 0.713 2.231
H -0.446 0.160 4.162

N[C@]1(Cl)CCC[C@H]2NC[C@H](C=O)[C@@H]21, C9H15ClN2O:

Harmonic vibrations (cm^-1): 53, 88, 128, 154, 195, 215, 258, 266, 299, 305, 347, 369, 400, 420, 457, 474, 548, 582, 620, 711, 722, 782, 808, 840, 877, 883, 889, 915, 946, 964, 987, 1035, 1042, 1066, 1086, 1098, 1122, 1127, 1163, 1176, 1220, 1231, 1261, 1287, 1294, 1313, 1339, 1353, 1360, 1369, 1373, 1388, 1393, 1410, 1419, 1432, 1467, 1490, 1492, 1502, 1504, 1674, 1760, 2966, 3011, 3032, 3049, 3054, 3057, 3064, 3078, 3091, 3096, 3108, 3131, 3473, 3530, 3626
Zero-point energy: 151.7 kcal/mol
Entropy at 298.15 K (vibrations below 60 cm^-1 counted as 60): 449.1 J/(mol K)
Rotational constants (GHz): 0.820, 0.803, 0.503

28
C9H15ClN2O
N -0.899 -1.827 0.451
C -1.243 -0.608 -0.166
Cl -2.946 -0.007 0.363
C -1.289 -0.783 -1.683
C 0.110 -1.056 -2.251
C 1.147 -0.003 -1.844
C 1.130 0.149 -0.339
N 2.001 1.167 0.238
C 1.472 1.307 1.597
C -0.082 1.181 1.520
C -0.659 0.443 2.698
O -0.259 -0.635 3.077
C -0.283 0.533 0.122
H -0.763 -1.760 1.450
H -1.563 -2.556 0.235
H -1.963 -1.606 -1.926
H -1.711 0.121 -2.122
H 0.446 -2.032 -1.899
H 0.042 -1.110 -3.338
H 0.903 0.961 -2.303
H 2.138 -0.292 -2.195
H 1.399 -0.803 0.124
H 1.859 2.038 -0.265
H 1.854 0.480 2.196
H 1.795 2.243 2.047
H -0.544 2.167 1.505
H -1.478 0.945 3.237
H -0.614 1.346 -0.530

CN(C)CC(=O)SCN, C5H12N2OS:

Harmonic vibrations (cm^-1): 52, 70, 89, 129, 149, 223, 251, 253, 318, 371, 376, 391, 401, 470, 526, 590, 637, 669, 838, 870, 891, 976, 1072, 1077, 1123, 1130, 1136, 1165, 1185, 1205, 1307, 1314, 1320, 1376, 1394, 1446, 1462, 1467, 1483, 1493, 1504, 1507, 1518, 1663, 1726, 2951, 2955, 2970, 3070, 3082, 3083, 3084, 3128, 3130, 3148, 3518, 3608
Zero-point energy: 112.0 kcal/mol
Entropy at 298.15 K (vibrations below 60 cm^-1 counted as 60): 431.7 J/(mol K)
Rotational constants (GHz): 2.783, 0.745, 0.706

21
C5H12N2OS
C -1.579 -1.163 -0.709
N -0.280 -0.856 -1.283
C -0.195 -1.343 -2.648
C -0.007 0.560 -1.211
C 0.421 1.007 0.175
O 0.275 2.144 0.560
S 1.200 -0.254 1.141
C 1.609 0.794 2.594
N 0.515 1.217 3.419
H -2.398 -0.684 -1.267
H -1.618 -0.824 0.325
H -1.734 -2.240 -0.720
H -0.930 -0.865 -3.312
H -0.375 -2.416 -2.658
H 0.802 -1.158 -3.043
H 0.832 0.796 -1.869
H -0.854 1.191 -1.513
H 2.135 1.665 2.214
H 2.303 0.184 3.169
H -0.020 0.427 3.750
H -0.100 1.818 2.888

C1CCNC[C@H](CCC[C@@]23CCC[C@H]2CNCC3)CC1, C18H34N2:

Harmonic vibrations (cm^-1): 7, 25, 39, 51, 72, 97, 110, 126, 151, 166, 193, 236, 246, 264, 267, 288, 316, 342, 351, 356, 368, 408, 429, 434, 449, 477, 488, 494, 526, 554, 603, 635, 679, 729, 738, 748, 790, 800, 818, 833, 841, 853, 872, 880, 886, 897, 915, 943, 968, 976, 984, 998, 1010, 1020, 1025, 1026, 1044, 1059, 1076, 1084, 1088, 1089, 1121, 1125, 1134, 1138, 1149, 1163, 1171, 1175, 1181, 1200, 1203, 1214, 1219, 1236, 1252, 1256, 1260, 1267, 1281, 1292, 1300, 1306, 1310, 1319, 1321, 1332, 1334, 1337, 1344, 1348, 1364, 1372, 1377, 1382, 1386, 1392, 1392, 1398, 1402, 1408, 1412, 1429, 1433, 1478, 1480, 1482, 1484, 1487, 1488, 1490, 1492, 1496, 1498, 1505, 1506, 1507, 1509, 1517, 1522, 1528, 2953, 2956, 2957, 2993, 2994, 2999, 3004, 3015, 3017, 3020, 3026, 3029, 3031, 3038, 3040, 3041, 3049, 3050, 3058, 3061, 3063, 3064, 3068, 3070, 3071, 3075, 3077, 3078, 3088, 3091, 3102, 3113, 3540, 3582
Zero-point energy: 318.2 kcal/mol
Entropy at 298.15 K (vibrations below 60 cm^-1 counted as 60): 602.9 J/(mol K)
Rotational constants (GHz): 0.730, 0.121, 0.117

54
C18H34N2
C 1.861 -3.138 4.162
C 0.755 -4.191 4.135
C 0.057 -4.378 2.798
N -0.584 -3.166 2.302
C 0.215 -2.333 1.400
C 0.456 -0.915 1.918
C 0.788 0.038 0.767
C -0.371 0.329 -0.182
C -0.034 1.468 -1.141
C -1.041 1.680 -2.288
C -2.438 1.952 -1.724
C -2.341 3.395 -1.181
C -1.212 4.081 -2.000
C -0.806 3.016 -3.016
C 0.547 3.072 -3.690
N 0.579 1.984 -4.670
C 0.397 0.657 -4.082
C -0.934 0.570 -3.333
C 1.560 -0.833 2.970
C 1.395 -1.671 4.241
H 2.520 -3.275 3.299
H 2.479 -3.343 5.038
H 1.182 -5.157 4.417
H 0.007 -3.940 4.890
H -0.714 -5.141 2.920
H 0.780 -4.772 2.068
H -1.444 -3.415 1.842
H -0.293 -2.270 0.435
H 1.182 -2.811 1.206
H -0.481 -0.583 2.378
H 1.130 0.986 1.192
H 1.636 -0.361 0.198
H -1.251 0.590 0.411
H -0.633 -0.567 -0.748
H 0.959 1.284 -1.554
H 0.060 2.386 -0.556
H -2.762 1.239 -0.968
H -3.159 1.908 -2.544
H -3.289 3.921 -1.278
H -2.092 3.386 -0.119
H -0.375 4.357 -1.358
H -1.554 4.992 -2.488
H -1.541 3.038 -3.829
H 1.349 3.006 -2.941
H 0.674 4.014 -4.225
H 1.448 2.008 -5.185
H 0.404 -0.070 -4.894
H 1.216 0.386 -3.402
H -1.033 -0.422 -2.887
H -1.747 0.689 -4.053
H 1.644 0.217 3.263
H 2.515 -1.089 2.496
H 1.980 -1.179 5.020
H 0.354 -1.633 4.568